**Computed conformers (isolated molecules, atoms numbered as in the SMILES, hydrogens last, ±0.4 kJ/mol)**

C=C[C@@]1([C@H](O)c2nc3c(B(O)O)cccc3o2)CCC[C@@H]1C(C)=O:

conformer  shape                                                                                                                                                            relative energy (kJ/mol)
1          C1-C2-C3-C4 124°; C2-C3-C4-O5 60°; C3-C4-O5-H29 -113°; C3-C4-C6-N7 111°; C8-C9-B10-O11 -179°; hydrogen bond O5-H···N7 2.16 Å; hydrogen bond O12-H···N7 2.08 Å    0.0
2          C1-C2-C3-C4 -118°; C2-C3-C4-O5 -178°; C3-C4-O5-H29 -75°; C3-C4-C6-N7 80°; C8-C9-B10-O11 0°; hydrogen bond O11-H···N7 2.05 Å                                      4.0
3          C1-C2-C3-C4 125°; C2-C3-C4-O5 61°; C3-C4-O5-H29 -114°; C3-C4-C6-N7 112°; C8-C9-B10-O11 -180°; hydrogen bond O5-H···N7 2.16 Å; hydrogen bond O12-H···N7 2.04 Å    14.2
4          C1-C2-C3-C4 78°; C2-C3-C4-O5 169°; C3-C4-O5-H29 104°; C3-C4-C6-N7 35°; C8-C9-B10-O11 -180°; hydrogen bond O5-H···O24 2.21 Å; hydrogen bond O12-H···N7 2.02 Å     15.4
5          C1-C2-C3-C4 -124°; C2-C3-C4-O5 171°; C3-C4-O5-H29 110°; C3-C4-C6-N7 -114°; C8-C9-B10-O11 180°; hydrogen bond O5-H···O24 2.30 Å; hydrogen bond O12-H···N7 2.01 Å  22.0

C=C[C@@]1([C@@H](O)c2nn[nH]n2)C[C@@H]2[C@H](CCSC[C@@H]2OC)[C@@H]1F:

conformer  shape                                                                                        relative energy (kJ/mol)
1          C1-C2-C3-C4 89°; C2-C3-C4-O5 172°; C3-C4-O5-H27 53°; C3-C4-C6-N7 -57°; C17-C18-O19-C20 70°   0.0
2          C1-C2-C3-C4 96°; C2-C3-C4-O5 171°; C3-C4-O5-H27 53°; C3-C4-C6-N7 118°; C17-C18-O19-C20 71°   3.4
3          C1-C2-C3-C4 -7°; C2-C3-C4-O5 170°; C3-C4-O5-H27 55°; C3-C4-C6-N7 -51°; C17-C18-O19-C20 68°   5.3
4          C1-C2-C3-C4 -5°; C2-C3-C4-O5 170°; C3-C4-O5-H27 55°; C3-C4-C6-N7 130°; C17-C18-O19-C20 73°   6.1
5          C1-C2-C3-C4 72°; C2-C3-C4-O5 -59°; C3-C4-O5-H27 -98°; C3-C4-C6-N7 140°; C17-C18-O19-C20 70°  12.0

C=C[C@@]1([C@@H](O)c2nn[nH]n2)C[C@@H]2[C@H](CCSC[C@@H]2OC)[C@H]1F:

conformer  shape                                                                                                                          relative energy (kJ/mol)
1          C1-C2-C3-C4 -99°; C2-C3-C4-O5 177°; C3-C4-O5-H27 110°; C3-C4-C6-N7 77°; C17-C18-O19-C20 70°; hydrogen bond O5-H···N10 2.12 Å   0.0
2          C1-C2-C3-C4 -105°; C2-C3-C4-O5 68°; C3-C4-O5-H27 -47°; C3-C4-C6-N7 -67°; C17-C18-O19-C20 70°                                   0.4
3          C1-C2-C3-C4 -113°; C2-C3-C4-O5 -66°; C3-C4-O5-H27 86°; C3-C4-C6-N7 72°; C17-C18-O19-C20 70°                                    1.3
4          C1-C2-C3-C4 -93°; C2-C3-C4-O5 175°; C3-C4-O5-H27 152°; C3-C4-C6-N7 -140°; C17-C18-O19-C20 72°; hydrogen bond O5-H···N7 2.07 Å  6.4
5          C1-C2-C3-C4 -146°; C2-C3-C4-O5 55°; C3-C4-O5-H27 83°; C3-C4-C6-N7 -93°; C17-C18-O19-C20 71°                                    7.4

C=C[C@@]1(C)[C@@H](C)[C@@H](CC)N[C@@H]2O[C@@H]21:

conformer  shape                                relative energy (kJ/mol)
1          C1-C2-C3-C4 -11°; C5-C7-C8-C9 -57°   0.0
2          C1-C2-C3-C4 127°; C5-C7-C8-C9 -57°   1.7
3          C1-C2-C3-C4 126°; C5-C7-C8-C9 -170°  2.5
4          C1-C2-C3-C4 -17°; C5-C7-C8-C9 -169°  9.2
5          C1-C2-C3-C4 -12°; C5-C7-C8-C9 -56°   9.8

C=C[C@@]1(C)[C@@H](C)[C@H](CC)N[C@@H]2O[C@@H]21:

conformer  shape                                relative energy (kJ/mol)
1          C1-C2-C3-C4 135°; C5-C7-C8-C9 -56°   0.0
2          C1-C2-C3-C4 134°; C5-C7-C8-C9 -177°  0.6
3          C1-C2-C3-C4 -3°; C5-C7-C8-C9 -56°    1.1
4          C1-C2-C3-C4 -3°; C5-C7-C8-C9 -177°   1.6
5          C1-C2-C3-C4 135°; C5-C7-C8-C9 94°    8.5

C=C[C@@]1(C)[C@@H](C(=O)O)CCS[C@@H]1NC(=O)NC1CC1:

conformer  shape                                                                                                                                                                        relative energy (kJ/mol)
1          C1-C2-C3-C4 8°; C3-C5-C6-O7 -95°; C5-C6-O8-H27 -178°; S11-C12-N13-C14 122°; C12-N13-C14-O15 15°; C2 on C3 axial; C4 on C3 equatorial; C6 on C5 equatorial; N13 on C12 axial  0.0
2          C1-C2-C3-C4 50°; C3-C5-C6-O7 80°; C5-C6-O8-H27 179°; S11-C12-N13-C14 124°; C12-N13-C14-O15 16°; C2 on C3 axial; C4 on C3 equatorial; C6 on C5 equatorial; N13 on C12 axial   0.3
3          C1-C2-C3-C4 -2°; C3-C5-C6-O7 106°; C5-C6-O8-H27 177°; S11-C12-N13-C14 120°; C12-N13-C14-O15 -3°                                                                              9.9
4          C1-C2-C3-C4 4°; C3-C5-C6-O7 85°; C5-C6-O8-H27 179°; S11-C12-N13-C14 123°; C12-N13-C14-O15 16°; C2 on C3 axial; C4 on C3 equatorial; C6 on C5 equatorial; N13 on C12 axial    10.1
5          C1-C2-C3-C4 6°; C3-C5-C6-O7 -94°; C5-C6-O8-H27 -178°; S11-C12-N13-C14 123°; C12-N13-C14-O15 15°; C2 on C3 axial; C4 on C3 equatorial; C6 on C5 equatorial; N13 on C12 axial  11.6